**Conformers, calculated (gas phase, atoms numbered as in the SMILES, hydrogens last, from a machine-learned potential, ±0.1 kcal/mol)**

CC(=O)CC[C@@H](CO)c1ccc(C#N)cc1

conformer: shape | energy above the lowest (kcal/mol)
1: C1-C2-C4-C5 -143°; C2-C4-C5-C6 90°; C4-C5-C6-C7 -176°; C5-C6-C7-O8 -173°; C6-C7-O8-H27 -64° | 0.00
2: C1-C2-C4-C5 -142°; C2-C4-C5-C6 91°; C4-C5-C6-C7 -176°; C5-C6-C7-O8 -61°; C6-C7-O8-H27 76° | 0.96
3: C1-C2-C4-C5 -175°; C2-C4-C5-C6 71°; C4-C5-C6-C7 74°; C5-C6-C7-O8 -175°; C6-C7-O8-H27 -59° | 1.00
4: C1-C2-C4-C5 -93°; C2-C4-C5-C6 -67°; C4-C5-C6-C7 170°; C5-C6-C7-O8 54°; C6-C7-O8-H27 174° | 1.09
5: C1-C2-C4-C5 179°; C2-C4-C5-C6 -179°; C4-C5-C6-C7 172°; C5-C6-C7-O8 56°; C6-C7-O8-H27 -77° | 1.25

CC(=O)CC[C@@H](CO)c1ccc(C(F)(F)F)cc1

1: C1-C2-C4-C5 170°; C2-C4-C5-C6 -86°; C4-C5-C6-C7 65°; C5-C6-C7-O8 57°; C6-C7-O8-H29 -78°; hydrogen bond O8-H···O3 1.90 Å | 0.00
2: C1-C2-C4-C5 169°; C2-C4-C5-C6 -66°; C4-C5-C6-C7 -178°; C5-C6-C7-O8 -176°; C6-C7-O8-H29 -61° | 0.82
3: C1-C2-C4-C5 -141°; C2-C4-C5-C6 90°; C4-C5-C6-C7 -175°; C5-C6-C7-O8 -173°; C6-C7-O8-H29 -63° | 1.12
4: C1-C2-C4-C5 162°; C2-C4-C5-C6 -82°; C4-C5-C6-C7 58°; C5-C6-C7-O8 -73°; C6-C7-O8-H29 172° | 1.50
5: C1-C2-C4-C5 170°; C2-C4-C5-C6 -65°; C4-C5-C6-C7 -179°; C5-C6-C7-O8 -177°; C6-C7-O8-H29 63° | 1.67